Conformers (computed, isolated molecules, atoms numbered as in the SMILES, hydrogens last, machine-learned potential, ±0.1 kcal/mol)

NCc1cncc(Cc2ccccc2)c1:

| conformer | shape | ΔE (kcal/mol) |
| --- | --- | --- |
| 1 | H16-N1-C2-C3 -65°; N1-C2-C3-C4 133°; C6-C7-C8-C9 116°; C7-C8-C9-C10 113° | 0.00 |
| 2 | H16-N1-C2-C3 -66°; N1-C2-C3-C4 130°; C6-C7-C8-C9 108°; C7-C8-C9-C10 -72° | 0.08 |
| 3 | H16-N1-C2-C3 -67°; N1-C2-C3-C4 140°; C6-C7-C8-C9 -106°; C7-C8-C9-C10 72° | 0.08 |
| 4 | H16-N1-C2-C3 59°; N1-C2-C3-C4 97°; C6-C7-C8-C9 -117°; C7-C8-C9-C10 67° | 0.20 |
| 5 | H16-N1-C2-C3 67°; N1-C2-C3-C4 -132°; C6-C7-C8-C9 66°; C7-C8-C9-C10 67° | 0.30 |

CC(C)(C/N=C/c1cccnc1)c1nocc1OC(F)(F)F:

| conformer | shape | ΔE (kcal/mol) |
| --- | --- | --- |
| 1 | C1-C2-C4-N5 68°; C2-C4-N5-C6 126°; N5-C6-C7-C8 0°; C1-C2-C13-N14 8°; C16-C17-O18-C19 -23° | 0.00 |
| 2 | C1-C2-C4-N5 68°; C2-C4-N5-C6 125°; N5-C6-C7-C8 3°; C1-C2-C13-N14 6°; C16-C17-O18-C19 56° | 0.01 |
| 3 | C1-C2-C4-N5 -66°; C2-C4-N5-C6 123°; N5-C6-C7-C8 0°; C1-C2-C13-N14 -5°; C16-C17-O18-C19 58° | 0.16 |
| 4 | C1-C2-C4-N5 178°; C2-C4-N5-C6 125°; N5-C6-C7-C8 6°; C1-C2-C13-N14 -20°; C16-C17-O18-C19 64° | 0.23 |
| 5 | C1-C2-C4-N5 179°; C2-C4-N5-C6 114°; N5-C6-C7-C8 178°; C1-C2-C13-N14 21°; C16-C17-O18-C19 4° | 0.84 |

CO[C@@H]1C[C@@H](C)[C@H]1C:

| conformer | shape | ΔE (kcal/mol) |
| --- | --- | --- |
| 1 | C1-O2-C3-C4 -73° | 0.00 |
| 2 | C1-O2-C3-C4 177° | 0.35 |
| 3 | C1-O2-C3-C4 177° | 1.41 |
| 4 | C1-O2-C3-C4 -80° | 1.49 |
| 5 | C1-O2-C3-C4 62° | 2.14 |